Calculated bonds broken and formed (gas phase, 298.15 K, bond dissociation enthalpies in kJ/mol, machine-learned potential, ±2 kJ/mol)

CSC=CCC1CC1 + hydrogen chloride (Cl) -> chloromethane (CCl) + SC=CCC1CC1
Broken: C-S in CSC=CCC1CC1 277, Cl-H in hydrogen chloride (Cl) 431
Formed: C-Cl in chloromethane (CCl) 350, S-H in SC=CCC1CC1 333
ΔH = 708 - 683 = 25 kJ/mol

CSC=CCC=O + hydrogen peroxide (OO) -> water (O) + CSC=CC(O)C=O
Broken: H-C in CSC=CCC=O 316, O-O in hydrogen peroxide (OO) 210
Formed: H-O in water (O) 496, C-O in CSC=CC(O)C=O 302
ΔH = 526 - 798 = -272 kJ/mol

CSCC=CC(=O)O + methane (C) -> methanol (CO) + CSCC=CC=O
Broken: O-C in CSCC=CC(=O)O 454, C-H in methane (C) 438
Formed: O-C in methanol (CO) 384, C-H in CSCC=CC=O 379
ΔH = 892 - 763 = 129 kJ/mol